Acidities, computed (gas phase, 298.15 K, from a machine-learned potential, ±0.5 kcal/mol):

**O=[N+]([O-])c1cc(C(F)F)[nH]n1**

ion formed: atom; deprotonation enthalpy (kcal/mol)
O=[N+]([O-])c1cc(C(F)F)[n-]n1: N; 320.8

**NS(=O)(=O)C1CCCC2SCOCC2CC1**

[NH-]S(=O)(=O)C1CCCC2SCOCC2CC1: N; 340.9
NS(=O)(=O)[C-]1CCCC2SCOCC2CC1: C; 363.3

**CS(=O)(=O)C1CCC(=O)C(Br)C1**

CS(=O)(=O)C1CCC(=O)[C-](Br)C1: C; 347.2
CS(=O)(=O)C1C[CH-]C(=O)C(Br)C1: C; 349.1
CS(=O)(=O)[C-]1CCC(=O)C(Br)C1: C; 354.6
[CH2-]S(=O)(=O)C1CCC(=O)C(Br)C1: C; 356.8

**CS(=O)(=O)CC(=O)NC[N+](=O)[O-]**

CS(=O)(=O)CC(=O)[N-]C[N+](=O)[O-]: N; 333.4
CS(=O)(=O)[CH-]C(=O)NC[N+](=O)[O-]: C; 333.5
CS(=O)(=O)CC(=O)N[CH-][N+](=O)[O-]: C; 340.6
[CH2-]S(=O)(=O)CC(=O)NC[N+](=O)[O-]: C; 351.0

**O=CCCC(=O)C(F)(F)F**

O=CC[CH-]C(=O)C(F)(F)F: C; 338.2
O=C[CH-]CC(=O)C(F)(F)F: C; 346.6

**CC(=O)OCOC(=O)CC=[N+]=[N-]**

CC(=O)OCOC(=O)[CH-]C=[N+]=[N-]: C; 348.2
[CH2-]C(=O)OCOC(=O)CC=[N+]=[N-]: C; 359.6

**N#CCCC(=O)SCCF**

N#CC[CH-]C(=O)SCCF: C; 343.2
N#C[CH-]CC(=O)SCCF: C; 359.9

**CC(C)(C)c1cc(O)cc(C(=O)O)c1**

CC(C)(C)c1cc(O)cc(C(=O)[O-])c1: O; 338.5
CC(C)(C)c1cc([O-])cc(C(=O)O)c1: O; 342.2